Proton affinities (computed, isolated molecules, 298.15 K, from a machine-learned potential, ±0.02 eV):

CC(C)CNCC=O

ion formed: atom, proton affinity (eV)
CC(C)C[NH2+]CC=O: N, 9.744

C=CCNC(=O)C(N)S

C=CCNC(=[OH+])C(N)S: O, 9.486
C=CCNC(=O)C([NH3+])S: N, 9.483
C=CCNC(=O)C(N)[SH2+]: S, 8.581

CC(=O)Nc1ccnc(Cc2ccccc2)c1

CC(=O)Nc1cc[nH+]c(Cc2ccccc2)c1: N, 10.305
CC(=[OH+])Nc1ccnc(Cc2ccccc2)c1: O, 9.032

Nc1ccc(C(=S)Cc2ccco2)cc1

Nc1ccc(C(=[SH+])Cc2ccco2)cc1: S, 9.775
[NH3+]c1ccc(C(=S)Cc2ccco2)cc1: N, 8.949